# Enthalpies of isomers (computed, isolated molecules, 298.15 K, machine-learned potential, ±0.008 eV)

## C4H7BrO3S

{"isomer": "CS(=O)(=O)C/C(O)=C/Br", "delta_h_relative_to_the_lowest_isomer_listed_ev": 0.000}
{"isomer": "CS(=O)(=O)C/C(O)=C\\Br", "delta_h_relative_to_the_lowest_isomer_listed_ev": 0.007}

## C12H23N3O5S

{"isomer": "CCO[C@H]1C[C@H](/C=N/O)C[C@]2(S(N)(=O)=O)NCCC[C@@]12O", "delta_h_relative_to_the_lowest_isomer_listed_ev": 0.000}
{"isomer": "CCO[C@H]1C[C@H](/C=N/O)C[C@]2(S(N)(=O)=O)NCCC[C@]12O", "delta_h_relative_to_the_lowest_isomer_listed_ev": 0.057}
{"isomer": "CCO[C@H]1C[C@H](/C=N/O)C[C@@]2(S(N)(=O)=O)NCCC[C@@]12O", "delta_h_relative_to_the_lowest_isomer_listed_ev": 0.125}
{"isomer": "CCO[C@H]1C[C@H](/C=N\\O)C[C@]2(S(N)(=O)=O)NCCC[C@]12O", "delta_h_relative_to_the_lowest_isomer_listed_ev": 0.153}

## C4H8O3S

{"isomer": "CS[C@H](O)[C@@H](O)C=O", "delta_h_relative_to_the_lowest_isomer_listed_ev": 0.000}
{"isomer": "CS[C@H](O)[C@H](O)C=O", "delta_h_relative_to_the_lowest_isomer_listed_ev": 0.009}